Enthalpies of isomers (calculated, gas phase, 298.15 K)

**C13H20O2 (±1 kJ/mol)**

isomer: relative enthalpy (kJ/mol)
C=C[C@@H]1C[C@H](C(=O)C2CCC2)C[C@H]1CO: 3.2
C=C[C@@H]1C[C@@H](C(=O)C2CCC2)C[C@@H]1CO: 6.4
C=C[C@@H]1C[C@@H](C(=O)C2CCC2)C[C@H]1CO: 0.0
C=C[C@@H]1C[C@H](C(=O)C2CCC2)C[C@@H]1CO: 8.4

**C14H20FN3O3S3 (±1.4 kJ/mol)**

C=C[C@@]1(O[C@H](CC)[C@@H]2Cc3ncsc3[C@H](F)C2)S[C@@]1(N)S(N)(=O)=O: 15.8
C=C[C@@]1(O[C@@H](CC)[C@@H]2Cc3ncsc3[C@H](F)C2)S[C@@]1(N)S(N)(=O)=O: 7.5
C=C[C@@]1(O[C@H](CC)[C@@H]2Cc3ncsc3[C@H](F)C2)S[C@]1(N)S(N)(=O)=O: 10.9
C=C[C@@]1(O[C@H](CC)[C@@H]2Cc3ncsc3[C@@H](F)C2)S[C@]1(N)S(N)(=O)=O: 0.0

**C9H16N2O3 (±1 kJ/mol)**

CCO[C@@]12CC[C@@]1(C(N)=O)C[C@@H](O)N2: 122.4
CCO[C@@]12CC[C@@]1(C(N)=O)C[C@H](O)N2: 133.9
CCO[C@@]12CC[C@]1(C(N)=O)C[C@H](O)N2: 0.0
CCO[C@@]12CC[C@]1(C(N)=O)C[C@@H](O)N2: 3.2

**C6H10O4 (±0.8 kJ/mol)**

CC(=O)C[C@@H](O)[C@H](O)C=O: 5.0
CC(=O)C[C@@H](O)[C@@H](O)C=O: 0.0

**C8H10O3 (±0.9 kJ/mol)**

C#C[C@@H]1CCC[C@H](C(=O)O)O1: 0.0
C#C[C@@H]1CCC[C@@H](C(=O)O)O1: 8.1

**C13H16N2O3 (±1.2 kJ/mol)**

C=CCC/C(=N/Cc1ccc([N+](=O)[O-])cc1)OC: 14.4
C=CCC/C(=N\Cc1ccc([N+](=O)[O-])cc1)OC: 0.0

**C13H16O2 (±3 kJ/mol)**

C=C[C@@H](O/C=C\c1ccco1)C1CCC1: 201.4
C=C[C@@H](CO)O/C=C\Cc1ccccc1: 88.4
CC(=O)CCO/C=C\c1ccc(C)cc1: 0.0
C(=C/Oc1ccccc1)/OCC1CCC1: 153.0
C=C[C@@H](O/C=C/C1CCC1)c1ccco1: 230.7

**C6H9NO3 (±0.8 kJ/mol)**

CC(=O)C/N=C/OC(C)=O: 1.2
CC(=O)C/N=C\OC(C)=O: 0.0